Calculated enthalpies of homolysis (gas phase, 298.15 K, ±2 kJ/mol)

**FC1CCN(C2CC2)C1**

bond: radicals formed; enthalpy of homolysis (kJ/mol)
C-F: [F] + [CH]1CCN(C2CC2)C1; 472
C-N: FC1CC[N]C1 + [CH]1CC1; 369
C-H: F[C]1CCN(C2CC2)C1 + [H]; 416
C-H: FC1[CH]CN(C2CC2)C1 + [H]; 415
C-H: FC1C[CH]N(C2CC2)C1 + [H]; 383
C-H: FC1CCN([C]2CC2)C1 + [H]; 415
C-H: FC1CCN(C2[CH]C2)C1 + [H]; 458
C-H: FC1[CH]N(C2CC2)CC1 + [H]; 371

**CC(O)C(O)C1CO1**

C-C: [CH3] + O[CH]C(O)C1CO1; 366
C-O: C[CH]C(O)C1CO1 + [OH]; 409
C-C: C[CH]O + O[CH]C1CO1; 345
C-O: CC(O)[CH]C1CO1 + [OH]; 398
C-C: CC(O)[CH]O + [CH]1CO1; 399
C-H: [CH2]C(O)C(O)C1CO1 + [H]; 430
C-H: C[C](O)C(O)C1CO1 + [H]; 394
O-H: CC([O])C(O)C1CO1 + [H]; 450
C-H: CC(O)[C](O)C1CO1 + [H]; 392
O-H: CC(O)C([O])C1CO1 + [H]; 453
C-H: CC(O)C(O)[C]1CO1 + [H]; 433
C-H: CC(O)C(O)C1[CH]O1 + [H]; 438

**CCCNc1cccc(N(C)C)c1**

C-C: [CH3] + [CH2]CNc1cccc(N(C)C)c1; 376
C-C: [CH2]C + [CH2]Nc1cccc(N(C)C)c1; 334
C-N: [CH2]CC + CN(C)c1cccc([NH])c1; 305
C-N: CCC[NH] + CN(C)c1c[c]ccc1; 418
C-N: CCCNc1c[c]ccc1 + C[N]C; 393
C-N: CCCNc1cccc([N]C)c1 + [CH3]; 288
C-H: [CH2]CCNc1cccc(N(C)C)c1 + [H]; 422
C-H: C[CH]CNc1cccc(N(C)C)c1 + [H]; 414
C-H: CC[CH]Nc1cccc(N(C)C)c1 + [H]; 379
N-H: CCC[N]c1cccc(N(C)C)c1 + [H]; 367
C-H: CCCNc1[c]ccc(N(C)C)c1 + [H]; 476
C-H: CCCNc1c[c]cc(N(C)C)c1 + [H]; 469
C-H: CCCNc1cc[c]c(N(C)C)c1 + [H]; 470
C-H: [CH2]N(C)c1cccc(NCCC)c1 + [H]; 377
C-H: CCCNc1[c]c(N(C)C)ccc1 + [H]; 465

**FC(F)(F)c1ccc(CC(=S)OCC2CO2)cc1**

C-F: [F] + F[C](F)c1ccc(CC(=S)OCC2CO2)cc1; 499
C-C: F[C](F)F + S=C(Cc1cc[c]cc1)OCC1CO1; 463
C-C: FC(F)(F)c1cc[c]cc1 + [CH2]C(=S)OCC1CO1; 388
C-C: [CH2]c1ccc(C(F)(F)F)cc1 + S=[C]OCC1CO1; 325
C-O: FC(F)(F)c1ccc(C[C]=S)cc1 + [O]CC1CO1; 406
C-O: [O]C(=S)Cc1ccc(C(F)(F)F)cc1 + [CH2]C1CO1; 260
C-C: [CH2]OC(=S)Cc1ccc(C(F)(F)F)cc1 + [CH]1CO1; 398
C-H: FC(F)(F)c1[c]cc(CC(=S)OCC2CO2)cc1 + [H]; 478
C-H: FC(F)(F)c1c[c]c(CC(=S)OCC2CO2)cc1 + [H]; 476
C-H: FC(F)(F)c1ccc([CH]C(=S)OCC2CO2)cc1 + [H]; 343
C-H: FC(F)(F)c1ccc(CC(=S)O[CH]C2CO2)cc1 + [H]; 404
C-H: FC(F)(F)c1ccc(CC(=S)OC[C]2CO2)cc1 + [H]; 434
C-H: FC(F)(F)c1ccc(CC(=S)OCC2[CH]O2)cc1 + [H]; 435

**C#Cc1ccc2cccc(CO)c2c1**

C-C: [C]#C + OCc1cccc2cc[c]cc12; 585
C-C: C#Cc1ccc2ccc[c]c2c1 + [CH2]O; 417
C-O: C#Cc1ccc2cccc([CH2])c2c1 + [OH]; 336
C-H: [C]#Cc1ccc2cccc(CO)c2c1 + [H]; 545
C-H: C#Cc1[c]cc2cccc(CO)c2c1 + [H]; 477
C-H: C#Cc1c[c]c2cccc(CO)c2c1 + [H]; 474
C-H: C#Cc1ccc2[c]ccc(CO)c2c1 + [H]; 474
C-H: C#Cc1ccc2c[c]cc(CO)c2c1 + [H]; 472
C-H: C#Cc1ccc2cc[c]c(CO)c2c1 + [H]; 472
C-H: C#Cc1ccc2cccc([CH]O)c2c1 + [H]; 345
O-H: C#Cc1ccc2cccc(C[O])c2c1 + [H]; 441
C-H: C#Cc1[c]c2c(CO)cccc2cc1 + [H]; 476

**C=Cc1cncc(Br)c1**

C-C: [CH]=C + Brc1c[c]cnc1; 487
C-Br: C=Cc1c[c]cnc1 + [Br]; 342
C-H: [CH]=Cc1cncc(Br)c1 + [H]; 465
C-H: C=[C]c1cncc(Br)c1 + [H]; 433
C-H: C=Cc1[c]ncc(Br)c1 + [H]; 448
C-H: C=Cc1cn[c]c(Br)c1 + [H]; 455
C-H: C=Cc1[c]c(Br)cnc1 + [H]; 473

**CC#CCC(=O)OC(=O)CP(C)C**

C-C: [CH3] + [C]#CCC(=O)OC(=O)CP(C)C; 529
C-C: [C]#CC + [CH2]C(=O)OC(=O)CP(C)C; 490
C-C: [CH2]C#CC + CP(C)CC(=O)O[C]=O; 317
C-O: CC#CC[C]=O + CP(C)CC([O])=O; 371
C-O: CC#CCC([O])=O + CP(C)C[C]=O; 374
C-C: CC#CCC(=O)O[C]=O + [CH2]P(C)C; 361
C-P: [CH2]C(=O)OC(=O)CC#CC + C[P]C; 292
C-P: CC#CCC(=O)OC(=O)C[P]C + [CH3]; 314
C-H: [CH2]C#CCC(=O)OC(=O)CP(C)C + [H]; 376
C-H: CC#C[CH]C(=O)OC(=O)CP(C)C + [H]; 348
C-H: CC#CCC(=O)OC(=O)[CH]P(C)C + [H]; 377
C-H: [CH2]P(C)CC(=O)OC(=O)CC#CC + [H]; 404

**COC(C)C=O**

C-O: [CH3] + CC([O])C=O; 349
C-O: C[O] + C[CH]C=O; 314
C-C: CO[CH]C=O + [CH3]; 312
C-C: C[CH]OC + [CH]=O; 326
C-H: [CH2]OC(C)C=O + [H]; 403
C-H: CO[C](C)C=O + [H]; 337
C-H: [CH2]C(C=O)OC + [H]; 428
C-H: COC(C)[C]=O + [H]; 370